## Reaction thermochemistry (computed, isolated molecules, 298.15 K, ±2 to 4 kJ/mol)

| reaction | reaction enthalpy (kJ/mol) | ΔG (kJ/mol) | log10 K |
| --- | --- | --- | --- |
| CN(C)CC(O)(C(N)=O)c1ccc(N)cc1 → CN(C)CC(O)(C#N)c1ccc(N)cc1 + O | 94.4 | 45.4 | -7.9 |
| CN(C)C(Cl)C(O)(C#N)c1ccc(N)cc1 + Cl → CN(C)CC(O)(C#N)c1ccc(N)cc1 + ClCl | 126.7 | 124.0 | -21.7 |
| CN(C)CC(O)(C#N)c1ccc(N)cc1Cl + Cl → CN(C)CC(O)(C#N)c1ccc(N)cc1 + ClCl | 114.0 | 109.7 | -19.2 |
| CN(C)C=C(C#N)c1ccc(N)cc1 + O → CN(C)CC(O)(C#N)c1ccc(N)cc1 | -3.5 | 47.8 | -8.4 |
| CSc1cc(C=NO)nc(C(N)=O)n1 + O → CSc1cc(C=O)nc(C(N)=O)n1 + NO | 62.3 | 56.5 | -9.9 |
| CSc1cc(CO)nc(C(N)=O)n1 → CSc1cc(C=O)nc(C(N)=O)n1 + [H][H] | 78.0 | 41.9 | -7.3 |
| CSc1cc(C=O)nc(C)n1 + NC=O → CSc1cc(C=O)nc(C(N)=O)n1 + C | -19.6 | -6.8 | 1.2 |
| CN=Cc1cc(SC)nc(C(N)=O)n1 + O → CSc1cc(C=O)nc(C(N)=O)n1 + CN | 32.7 | 27.4 | -4.8 |
| NC(=O)C1OC(S(=O)(=O)NC2Cc3nonc32)CC1Cl + Cl → NC(=O)C1CCC(S(=O)(=O)NC2Cc3nonc32)O1 + ClCl | 112.0 | 106.8 | -18.7 |
| N + O=C(O)C1CCC(S(=O)(=O)NC2Cc3nonc32)O1 → NC(=O)C1CCC(S(=O)(=O)NC2Cc3nonc32)O1 + O | -20.8 | -23.1 | 4.1 |
| CC1CCC(S(=O)(=O)NC2Cc3nonc32)O1 + NC=O → NC(=O)C1CCC(S(=O)(=O)NC2Cc3nonc32)O1 + C | -38.1 | -25.4 | 4.4 |
| NC(=O)C1CCC(Cl)(S(=O)(=O)NC2Cc3nonc32)O1 + Cl → NC(=O)C1CCC(S(=O)(=O)NC2Cc3nonc32)O1 + ClCl | 124.0 | 119.1 | -20.9 |
| CC(=O)Nc1cccc(O)c1 + CC(=O)O → O=C(O)CC(=O)Nc1cccc(O)c1 + C | -9.6 | 5.5 | -1.0 |
| O=C(O)CC(=O)Nc1cc(O)cc([N+](=O)[O-])c1 + O → O=C(O)CC(=O)Nc1cccc(O)c1 + O[N+](=O)[O-] | 125.8 | 119.4 | -20.9 |
| CC(=O)Nc1cccc(O)c1 + O=C=O → O=C(O)CC(=O)Nc1cccc(O)c1 | 28.4 | 77.0 | -13.5 |
| O=C(O)CC(=O)Nc1cc(O)ccc1Cl + Cl → O=C(O)CC(=O)Nc1cccc(O)c1 + ClCl | 120.9 | 117.8 | -20.6 |
| O=C(O)C1(Cl)C=CC=C1 + Cl → O=C(O)C1C=CC=C1 + ClCl | 99.8 | 97.2 | -17.0 |
| CNC(=O)C1C=CC=C1 + O → O=C(O)C1C=CC=C1 + CN | 35.5 | 33.6 | -5.9 |
| O=C(O)C1C=CCC1Br → O=C(O)C1C=CC=C1 + Br | 59.9 | 14.9 | -2.6 |
| C1=CCC=C1 + O=C=O → O=C(O)C1C=CC=C1 | 36.6 | 78.4 | -13.7 |
| CC(=O)O + NC(N)=O → CC(=O)NC(N)=O + O | -12.7 | -9.6 | 1.7 |
| CC + NC(=O)NC=O → CC(=O)NC(N)=O + C | -39.8 | -39.5 | 6.9 |
| CC(N)=O + NC(=O)O → CC(=O)NC(N)=O + O | -8.4 | 1.0 | -0.2 |
| NC(=O)NC(=O)CCl + Cl → CC(=O)NC(N)=O + ClCl | 106.0 | 101.8 | -17.8 |
| CC(=O)Nc1nc(C(=O)O)cc(OC(C)=O)c1[N+](=O)[O-] + O → CC(=O)Nc1cc(OC(C)=O)cc(C(=O)O)n1 + O[N+](=O)[O-] | 79.5 | 70.0 | -12.3 |
| CC(=O)Nc1cc(OC(C)=O)ccn1 + O=C=O → CC(=O)Nc1cc(OC(C)=O)cc(C(=O)O)n1 | 18.3 | 64.3 | -11.3 |
| CC(=O)Oc1cc(NC(=O)CCl)nc(C(=O)O)c1 + Cl → CC(=O)Nc1cc(OC(C)=O)cc(C(=O)O)n1 + ClCl | 108.4 | 103.0 | -18.0 |
| CC(=O)Nc1nc(C(=O)O)cc(OC(C)=O)c1Cl + Cl → CC(=O)Nc1cc(OC(C)=O)cc(C(=O)O)n1 + ClCl | 94.3 | 91.4 | -16.0 |
| CCC(N)=O + O=CCc1ccc(Cl)cc1 → NC(=O)CC(=O)Cc1ccc(Cl)cc1 + C | -43.8 | -27.3 | 4.8 |
| NC(=O)CC(=O)Cc1ccc(Cl)c(Cl)c1 + Cl → NC(=O)CC(=O)Cc1ccc(Cl)cc1 + ClCl | 112.9 | 110.7 | -19.4 |
| NC(=O)CC(=O)Cc1ccc(Cl)cc1Cl + Cl → NC(=O)CC(=O)Cc1ccc(Cl)cc1 + ClCl | 123.0 | 118.9 | -20.8 |
| CN=C(CC(N)=O)Cc1ccc(Cl)cc1 + O → NC(=O)CC(=O)Cc1ccc(Cl)cc1 + CN | 3.3 | -0.3 | 0.0 |
| CC(C)c1ccc2ccc(C(F)(F)F)cc2n1 → FC(F)(F)c1ccc2ccc(C3CC3)nc2c1 + [H][H] | 147.1 | 114.2 | -20.0 |
| O=[N+]([O-])c1cc2ccc(C3CC3)nc2cc1C(F)(F)F + O → FC(F)(F)c1ccc2ccc(C3CC3)nc2c1 + O[N+](=O)[O-] | 92.0 | 84.4 | -14.8 |
| FC(F)(F)c1ccc2ccc(C3(Cl)CC3)nc2c1 + Cl → FC(F)(F)c1ccc2ccc(C3CC3)nc2c1 + ClCl | 115.8 | 111.4 | -19.5 |
| FC(F)(F)c1ccc2cc(Cl)c(C3CC3)nc2c1 + Cl → FC(F)(F)c1ccc2ccc(C3CC3)nc2c1 + ClCl | 116.1 | 113.4 | -19.9 |
| NC(O)(Cc1ccc([N+](=O)[O-])s1)c1ccc(F)cc1 + O → NC(O)(Cc1cccs1)c1ccc(F)cc1 + O[N+](=O)[O-] | 110.7 | 103.5 | -18.1 |
| NC(O)(Cc1sccc1Cl)c1ccc(F)cc1 + Cl → NC(O)(Cc1cccs1)c1ccc(F)cc1 + ClCl | 117.4 | 113.7 | -19.9 |
| NC(O)(Cc1sccc1[N+](=O)[O-])c1ccc(F)cc1 + O → NC(O)(Cc1cccs1)c1ccc(F)cc1 + O[N+](=O)[O-] | 120.2 | 110.7 | -19.4 |
| Cc1ccc(F)cc1 + NC(O)Cc1cccs1 → NC(O)(Cc1cccs1)c1ccc(F)cc1 + C | -27.7 | -12.1 | 2.1 |
| CCc1oc(S)cc1C=O + [H][H] → CCc1oc(S)cc1CO | -63.8 | -27.0 | 4.7 |
| CCc1oc(S)c([N+](=O)[O-])c1CO + O → CCc1oc(S)cc1CO + O[N+](=O)[O-] | 129.5 | 118.1 | -20.7 |
| CCc1oc(S)c(Cl)c1CO + Cl → CCc1oc(S)cc1CO + ClCl | 114.1 | 111.8 | -19.6 |
| CCc1oc(S)cc1C(O)Cl + Cl → CCc1oc(S)cc1CO + ClCl | 134.9 | 131.5 | -23.0 |
| CC(=O)Nc1cccc(NC(=O)CC2CC2Cl)c1 + Cl → CC(=O)Nc1cccc(NC(=O)CC2CC2)c1 + ClCl | 117.9 | 112.9 | -19.8 |
| CC(=O)Nc1cc(Cl)cc(NC(=O)CC2CC2)c1 + Cl → CC(=O)Nc1cccc(NC(=O)CC2CC2)c1 + ClCl | 116.3 | 114.3 | -20.0 |
| CC(=O)Nc1cc(NC(=O)CC2CC2)ccc1Cl + Cl → CC(=O)Nc1cccc(NC(=O)CC2CC2)c1 + ClCl | 120.7 | 118.0 | -20.7 |
| CC(=O)Nc1ccc([N+](=O)[O-])c(NC(=O)CC2CC2)c1 + O → CC(=O)Nc1cccc(NC(=O)CC2CC2)c1 + O[N+](=O)[O-] | 128.7 | 120.7 | -21.1 |